## Torsional profiles of C=CCC#C[N+](=O)[O-], computed (isolated molecules, the rest relaxed at each angle, atoms numbered as in the SMILES, hydrogens last, ±0.4 kJ/mol)

C1-C2-C3-C4 angle (degrees): relative energy (kJ/mol)
0: 0
15: 1
30: 5
45: 9
60: 11
75: 10
90: 7
105: 4
120: 3
135: 4
150: 6
165: 9
180: 10
195: 9
210: 6
225: 4
240: 3
255: 4
270: 7
285: 10
300: 11
315: 9
330: 5
345: 1